# Bond strengths, calculated (gas phase, 298.15 K, machine-learned potential, ±0.5 kcal/mol)

## C1CSC2CCSC2C1

bond	radicals formed	bond dissociation enthalpy (kcal/mol)
C-H	[CH]1CSC2CCSC2C1 + hydrogen atom, [H]	98.4
C-H	[CH]1CCC2SCCC2S1 + hydrogen atom, [H]	93.7
C-H	C1CS[C]2CCSC2C1 + hydrogen atom, [H]	92.5
C-H	[CH]1CSC2CCCSC12 + hydrogen atom, [H]	99.0
C-H	[CH]1CC2SCCCC2S1 + hydrogen atom, [H]	91.3
C-H	C1CSC2CCS[C]2C1 + hydrogen atom, [H]	89.0
C-H	[CH]1CCSC2CCSC12 + hydrogen atom, [H]	98.8

## C1CSC2NCNC2C1

bond	radicals formed	bond dissociation enthalpy (kcal/mol)
C-H	[CH]1CSC2NCNC2C1 + hydrogen atom, [H]	97.8
C-H	[CH]1CCC2NCNC2S1 + hydrogen atom, [H]	92.9
C-H	C1CS[C]2NCNC2C1 + hydrogen atom, [H]	88.3
N-H	C1CSC2[N]CNC2C1 + hydrogen atom, [H]	92.5
C-H	[CH]1NC2CCCSC2N1 + hydrogen atom, [H]	92.3
N-H	C1CSC2NC[N]C2C1 + hydrogen atom, [H]	91.8
C-H	C1CSC2NCN[C]2C1 + hydrogen atom, [H]	89.9
C-H	[CH]1CCSC2NCNC12 + hydrogen atom, [H]	98.8

## C1CSC2NCOC2C1

bond	radicals formed	bond dissociation enthalpy (kcal/mol)
C-H	[CH]1CSC2NCOC2C1 + hydrogen atom, [H]	97.8
C-H	[CH]1CCC2OCNC2S1 + hydrogen atom, [H]	91.3
C-H	C1CS[C]2NCOC2C1 + hydrogen atom, [H]	89.5
N-H	C1CSC2[N]COC2C1 + hydrogen atom, [H]	93.0
C-H	[CH]1NC2SCCCC2O1 + hydrogen atom, [H]	92.7
C-H	C1CSC2NCO[C]2C1 + hydrogen atom, [H]	90.8
C-H	[CH]1CCSC2NCOC12 + hydrogen atom, [H]	98.3

## C1CSC2OCCC2C1

bond	radicals formed	bond dissociation enthalpy (kcal/mol)
C-H	[CH]1CSC2OCCC2C1 + hydrogen atom, [H]	98.2
C-H	[CH]1CCC2CCOC2S1 + hydrogen atom, [H]	93.6
C-H	C1CS[C]2OCCC2C1 + hydrogen atom, [H]	90.5
C-H	[CH]1CC2CCCSC2O1 + hydrogen atom, [H]	93.7
C-H	[CH]1COC2SCCCC12 + hydrogen atom, [H]	98.9
C-H	C1CSC2OCC[C]2C1 + hydrogen atom, [H]	95.0
C-H	[CH]1CCSC2OCCC12 + hydrogen atom, [H]	98.7

## C1CSC2OCNC2C1

bond	radicals formed	bond dissociation enthalpy (kcal/mol)
C-H	[CH]1CSC2OCNC2C1 + hydrogen atom, [H]	95.7
C-H	[CH]1CCC2NCOC2S1 + hydrogen atom, [H]	90.8
C-H	C1CS[C]2OCNC2C1 + hydrogen atom, [H]	88.7
C-H	[CH]1NC2CCCSC2O1 + hydrogen atom, [H]	94.3
N-H	C1CSC2OC[N]C2C1 + hydrogen atom, [H]	90.9
C-H	C1CSC2OCN[C]2C1 + hydrogen atom, [H]	90.3
C-H	[CH]1CCSC2OCNC12 + hydrogen atom, [H]	98.9

## C1CSC2SCCC2C1

bond	radicals formed	bond dissociation enthalpy (kcal/mol)
C-H	[CH]1CSC2SCCC2C1 + hydrogen atom, [H]	97.5
C-H	[CH]1CCC2CCSC2S1 + hydrogen atom, [H]	93.5
C-H	C1CS[C]2SCCC2C1 + hydrogen atom, [H]	85.9
C-H	[CH]1CC2CCCSC2S1 + hydrogen atom, [H]	90.6
C-H	[CH]1CSC2SCCCC12 + hydrogen atom, [H]	97.8
C-H	C1CSC2SCC[C]2C1 + hydrogen atom, [H]	95.4
C-H	[CH]1CCSC2SCCC12 + hydrogen atom, [H]	98.2

## C1CSC2SCSC2C1

bond	radicals formed	bond dissociation enthalpy (kcal/mol)
C-H	[CH]1CSC2SCSC2C1 + hydrogen atom, [H]	98.5
C-H	[CH]1CCC2SCSC2S1 + hydrogen atom, [H]	93.3
C-H	C1CS[C]2SCSC2C1 + hydrogen atom, [H]	86.7
C-H	[CH]1SC2CCCSC2S1 + hydrogen atom, [H]	85.8
C-H	C1CSC2SCS[C]2C1 + hydrogen atom, [H]	88.9
C-H	[CH]1CCSC2SCSC12 + hydrogen atom, [H]	98.0

## C1CSCC2CCC2C1

bond	radicals formed	bond dissociation enthalpy (kcal/mol)
C-H	[CH]1CSCC2CCC2C1 + hydrogen atom, [H]	96.1
C-H	[CH]1CCC2CCC2CS1 + hydrogen atom, [H]	93.7
C-H	[CH]1SCCCC2CCC12 + hydrogen atom, [H]	91.5
C-H	C1CSC[C]2CCC2C1 + hydrogen atom, [H]	96.7
C-H	[CH]1CC2CCCSCC12 + hydrogen atom, [H]	99.7
C-H	[CH]1CC2CSCCCC12 + hydrogen atom, [H]	99.9
C-H	C1CSCC2CC[C]2C1 + hydrogen atom, [H]	96.2
C-H	[CH]1CCSCC2CCC12 + hydrogen atom, [H]	97.0